Calculated geometry and vibrations (gas phase, Å, at the energy minimum):

O=C(/C=C/CF)CS, C5H7FOS:

Frequencies (harmonic, cm-1): 41, 66, 104, 138, 207, 215, 230, 304, 347, 524, 592, 702, 772, 777, 918, 919, 948, 966, 995, 1054, 1097, 1136, 1174, 1277, 1278, 1315, 1346, 1423, 1454, 1500, 1700, 1759, 2681, 3046, 3046, 3088, 3090, 3169, 3197
Zero-point energy: 290.6 kJ/mol
Entropy at 298.15 K (vibrations below 60 cm^-1 counted as 60): 403.4 J/(mol K)
Rotational constants (GHz): 5.763, 0.595, 0.543

15
C5H7FOS
C 0.375 -0.047 -0.143
H 1.074 -0.871 -0.128
H -1.022 -2.335 0.338
C -0.951 -0.225 0.500
H 1.829 1.626 -2.451
H -3.186 -0.569 1.604
C 1.989 1.381 -1.400
S -2.773 -1.809 1.904
C 0.692 1.109 -0.728
C -1.164 -1.590 1.123
O -1.788 0.651 0.520
H -0.367 -1.744 1.853
F 2.827 0.286 -1.341
H 2.498 2.221 -0.925
H -0.033 1.915 -0.726

NCc1csc(-c2ccccc2)n1, C10H10N2S:

Frequencies (harmonic, cm-1): 14, 60, 88, 114, 157, 234, 267, 304, 332, 374, 404, 420, 468, 561, 612, 624, 657, 697, 702, 735, 763, 777, 856, 861, 900, 914, 937, 960, 992, 1009, 1017, 1022, 1052, 1104, 1110, 1147, 1174, 1177, 1200, 1275, 1322, 1356, 1356, 1371, 1397, 1474, 1490, 1501, 1543, 1563, 1630, 1652, 1670, 3057, 3106, 3175, 3187, 3197, 3208, 3216, 3253, 3494, 3576
Zero-point energy: 477.7 kJ/mol
Entropy at 298.15 K (vibrations below 60 cm^-1 counted as 60): 445.1 J/(mol K)
Rotational constants (GHz): 1.512, 0.416, 0.333

23
C10H10N2S
C -0.615 0.068 -0.254
C -1.461 1.872 -1.636
N 0.364 0.758 -0.771
H 1.236 3.946 -0.645
C -0.005 -3.277 2.311
H 1.708 -0.932 0.551
C 0.876 -1.486 0.959
C -1.299 -2.886 1.984
H 0.367 3.434 -2.813
C -0.423 -1.088 0.629
H 2.087 -2.874 2.045
N 1.784 3.383 -1.283
C 0.894 2.694 -2.213
H 2.255 2.692 -0.713
H -2.518 -1.501 0.899
S -2.191 0.637 -0.703
C -1.507 -1.797 1.147
H 0.156 -4.123 2.963
H -2.050 2.588 -2.184
C -0.102 1.784 -1.557
H -2.147 -3.426 2.380
H 1.511 2.106 -2.892
C 1.079 -2.574 1.795

C[C@@H]1C[C@@H](Br)CCC1=O, C7H11BrO:

Frequencies (harmonic, cm-1): 70, 102, 152, 209, 261, 279, 314, 332, 420, 443, 526, 571, 628, 726, 758, 839, 880, 886, 957, 979, 1015, 1074, 1099, 1110, 1156, 1158, 1172, 1209, 1260, 1272, 1314, 1341, 1358, 1364, 1384, 1406, 1420, 1477, 1480, 1493, 1498, 1504, 1773, 3010, 3024, 3028, 3047, 3049, 3092, 3104, 3120, 3121, 3126, 3138
Zero-point energy: 445.8 kJ/mol
Entropy at 298.15 K (vibrations below 60 cm^-1 counted as 60): 397.9 J/(mol K)
Rotational constants (GHz): 2.051, 0.717, 0.621

20
C7H11BrO
C 1.452 -1.550 1.244
H 1.023 -2.472 1.628
H 1.641 -0.898 2.096
H -1.850 1.911 -1.288
C -1.181 1.423 -0.583
H 0.335 -1.541 -0.597
H -2.726 0.339 0.501
H -2.046 -0.520 -0.891
H 2.403 -1.779 0.764
H 1.329 1.089 0.553
H 2.055 0.215 -0.790
H -1.021 2.116 0.249
C 1.109 0.424 -0.290
O -1.138 -0.902 1.996
C -1.811 0.135 -0.049
C 0.515 -0.880 0.258
H 0.626 2.113 -1.539
C 0.175 1.179 -1.218
Br -0.042 0.189 -2.904
C -0.848 -0.592 0.861

C[C@@H]1C[C@H](Br)CCC1=O, C7H11BrO:

Frequencies (harmonic, cm-1): 66, 127, 168, 190, 214, 253, 283, 346, 390, 434, 461, 570, 668, 730, 761, 842, 898, 908, 945, 990, 1011, 1082, 1099, 1126, 1142, 1157, 1191, 1209, 1261, 1283, 1301, 1327, 1349, 1369, 1387, 1397, 1420, 1477, 1491, 1498, 1504, 1510, 1775, 3004, 3034, 3039, 3048, 3052, 3084, 3101, 3113, 3124, 3126, 3138
Zero-point energy: 445.5 kJ/mol
Entropy at 298.15 K (vibrations below 60 cm^-1 counted as 60): 401.4 J/(mol K)
Rotational constants (GHz): 2.472, 0.564, 0.482

20
C7H11BrO
C 0.486 -1.455 0.624
H -0.149 3.149 0.129
H -2.174 -0.791 0.292
H 1.781 0.135 1.282
H -0.035 -1.528 1.578
H 1.177 2.422 -0.764
C 0.624 2.386 0.174
C -0.447 -1.795 -0.521
H -2.200 -0.914 -1.472
C -1.559 -0.743 -0.611
H 1.307 2.624 0.988
H 0.126 -1.810 -1.450
H -0.537 0.985 1.322
O -1.273 1.414 -1.599
H 1.698 -0.068 -0.462
C 0.022 1.009 0.379
Br 1.899 -2.799 0.747
C -0.976 0.650 -0.708
C 1.104 -0.081 0.456
H -0.874 -2.787 -0.384

C[C@@H]1C[C@@H](/N=C\c2cccc(C(N)=O)c2C(F)F)CS1, C14H16F2N2OS:

Frequencies (harmonic, cm-1): 20, 31, 36, 52, 65, 80, 94, 99, 130, 153, 188, 213, 228, 244, 286, 312, 319, 332, 358, 366, 375, 390, 420, 487, 504, 540, 565, 570, 576, 583, 594, 628, 672, 696, 738, 770, 784, 796, 840, 851, 868, 894, 910, 926, 943, 961, 988, 1006, 1018, 1057, 1068, 1080, 1082, 1089, 1102, 1121, 1136, 1181, 1182, 1212, 1224, 1232, 1244, 1263, 1273, 1309, 1315, 1351, 1362, 1373, 1381, 1390, 1403, 1416, 1430, 1483, 1488, 1494, 1499, 1502, 1504, 1622, 1630, 1639, 1691, 1755, 3026, 3032, 3054, 3062, 3078, 3109, 3111, 3119, 3122, 3124, 3183, 3187, 3193, 3209, 3601, 3739
Zero-point energy: 747.8 kJ/mol
Entropy at 298.15 K (vibrations below 60 cm^-1 counted as 60): 599.1 J/(mol K)
Rotational constants (GHz): 0.495, 0.193, 0.190

36
C14H16F2N2OS
C 1.140 0.882 -1.771
C -2.469 -0.072 -0.960
H 1.229 1.520 -2.647
H -3.391 -1.966 -1.365
C -0.149 0.131 -1.625
H 1.136 0.504 3.832
H -5.714 0.525 -0.524
C 3.001 -1.207 0.075
H 3.937 -0.897 -0.387
H 3.547 1.197 1.141
C 1.419 -0.422 3.328
C -1.232 2.097 -0.517
F -0.711 2.917 -1.476
C 2.067 -0.008 0.198
C 2.577 0.773 1.403
H 0.702 -1.599 -2.552
C -3.702 0.471 -0.300
H 0.608 -0.713 2.661
S 3.281 -1.784 1.775
H -1.368 -2.945 -2.392
O -3.665 1.134 0.720
H 2.560 -2.013 -0.509
C -1.352 -1.929 -2.025
N 2.149 0.806 -1.002
C -2.490 -1.376 -1.458
H -4.885 -0.223 -1.842
H 3.499 0.099 3.238
C 2.713 -0.219 2.555
F -0.381 2.153 0.544
H 1.531 -1.202 4.079
C -1.295 0.687 -1.042
H 1.902 1.588 1.664
N -4.873 0.132 -0.905
C -0.190 -1.175 -2.110
H 1.052 -0.365 0.398
H -2.187 2.499 -0.204

CCOc1c(S)ccc(C(C)=O)c1C(C)(C)CC(C)(C)CCCO, C20H32O3S:

Frequencies (harmonic, cm-1): 15, 33, 38, 40, 57, 62, 78, 86, 94, 106, 121, 152, 158, 170, 176, 181, 210, 220, 242, 244, 250, 270, 277, 282, 293, 294, 304, 309, 320, 324, 338, 346, 352, 377, 380, 398, 423, 430, 436, 469, 478, 494, 545, 551, 575, 603, 623, 651, 669, 700, 759, 766, 785, 799, 822, 826, 854, 868, 875, 915, 918, 933, 940, 943, 951, 956, 959, 975, 1000, 1007, 1017, 1038, 1043, 1063, 1071, 1090, 1108, 1120, 1133, 1138, 1144, 1163, 1186, 1186, 1205, 1207, 1230, 1246, 1249, 1271, 1274, 1289, 1305, 1308, 1327, 1337, 1373, 1376, 1389, 1392, 1393, 1398, 1403, 1407, 1417, 1418, 1422, 1427, 1442, 1468, 1476, 1481, 1484, 1485, 1487, 1491, 1497, 1497, 1504, 1507, 1509, 1514, 1517, 1517, 1522, 1538, 1546, 1589, 1621, 1755, 2702, 3006, 3011, 3017, 3026, 3026, 3036, 3036, 3043, 3046, 3047, 3054, 3058, 3077, 3083, 3093, 3098, 3100, 3103, 3106, 3114, 3117, 3118, 3128, 3131, 3131, 3160, 3165, 3167, 3181, 3198, 3843
Zero-point energy: 1276.0 kJ/mol
Entropy at 298.15 K (vibrations below 60 cm^-1 counted as 60): 742.3 J/(mol K)
Rotational constants (GHz): 0.247, 0.159, 0.129

56
C20H32O3S
C 3.709 0.946 0.360
H 4.031 1.471 -1.676
H -0.795 3.504 0.110
H -1.722 -1.144 -2.397
C 1.949 1.599 -1.174
H 0.859 -2.743 -0.205
O -3.921 -4.357 -0.296
H -0.796 2.705 -2.202
H 0.692 -1.619 1.148
C 0.628 2.251 3.040
C -0.555 1.419 -0.462
S 3.323 0.303 2.959
O 0.549 1.102 2.176
H -2.258 0.181 -0.222
H 1.652 2.368 3.398
H 0.033 -0.927 -2.435
C 0.632 -1.710 0.061
C -2.773 -4.570 0.514
C 0.960 1.441 -0.183
H -0.713 -4.060 0.669
H 1.410 -1.086 -0.376
C -1.568 -3.764 0.058
H -1.910 -2.019 1.233
H -1.288 2.362 1.378
C 1.745 2.180 -2.550
C -1.273 2.544 0.309
H -0.054 1.127 4.737
H -1.987 1.418 -2.047
H -2.523 -5.634 0.549
C -0.931 1.663 -1.929
H 1.573 0.354 -3.671
H -3.722 -4.676 -1.178
H -1.136 0.072 1.110
H 4.744 0.699 0.550
C -1.194 0.084 0.023
C -0.329 2.021 4.180
H -1.331 -4.050 -0.971
C -0.757 -1.325 -0.450
H 1.835 1.827 -4.651
C -1.815 -2.265 0.170
C -0.778 -1.485 -1.970
H 0.363 3.140 2.465
O 1.416 3.338 -2.687
H -0.309 2.872 4.860
C 2.771 0.861 1.382
H -2.306 2.604 -0.035
H -0.640 -2.531 -2.246
H -3.068 -4.266 1.518
C 1.430 1.170 1.120
H 3.161 1.089 -3.727
H -1.346 1.896 3.810
C 3.295 1.348 -0.894
C 2.093 1.310 -3.732
H -0.382 1.049 -2.637
H -2.783 -2.040 -0.285
H 2.110 -0.045 3.403